## Conformers, computed (gas phase, atoms numbered as in the SMILES, hydrogens last, from a machine-learned potential, ±0.004 eV)

### C1CCC[C@H]2NC[C@H]3NCCC[C@H]3[C@H]2CC1

{"conformer": "1", "shape": "differs in other angles", "relative_energy_ev": 0.000}
{"conformer": "2", "shape": "differs in other angles", "relative_energy_ev": 0.055}
{"conformer": "3", "shape": "differs in other angles", "relative_energy_ev": 0.074}
{"conformer": "4", "shape": "differs in other angles", "relative_energy_ev": 0.110}
{"conformer": "5", "shape": "differs in other angles", "relative_energy_ev": 0.114}

### C1CCC[C@H]2NC[C@H]3NCCC[C@@H]3[C@H]2CC1

{"conformer": "1", "shape": "differs in other angles", "relative_energy_ev": 0.000}
{"conformer": "2", "shape": "differs in other angles", "relative_energy_ev": 0.088}
{"conformer": "3", "shape": "differs in other angles", "relative_energy_ev": 0.127}
{"conformer": "4", "shape": "differs in other angles", "relative_energy_ev": 0.255}

### C1CCC[C@H]2OC[C@H]3NCCC[C@H]3[C@H]2CC1

{"conformer": "1", "shape": "C4 on C5 axial; N9 on C8 equatorial; C12 on C13 axial; C15 on C14 equatorial; C7 on C8 axial; C14 on C13 equatorial", "relative_energy_ev": 0.000}
{"conformer": "2", "shape": "C4 on C5 axial; N9 on C8 equatorial; C12 on C13 axial; C15 on C14 equatorial; C7 on C8 axial; C14 on C13 equatorial", "relative_energy_ev": 0.024}
{"conformer": "3", "shape": "differs in other angles", "relative_energy_ev": 0.124}
{"conformer": "4", "shape": "differs in other angles", "relative_energy_ev": 0.192}
{"conformer": "5", "shape": "differs in other angles", "relative_energy_ev": 0.229}

### C1CCC[C@H]2OC[C@H]3NCCC[C@@H]3[C@H]2CC1

{"conformer": "1", "shape": "C4 on C5 axial; N9 on C8 equatorial; C12 on C13 equatorial; C15 on C14 equatorial; C7 on C8 equatorial; C14 on C13 equatorial", "relative_energy_ev": 0.000}
{"conformer": "2", "shape": "differs in other angles", "relative_energy_ev": 0.147}
{"conformer": "3", "shape": "differs in other angles", "relative_energy_ev": 0.232}

### C1CCC[C@H]2S[C@H]3CCC[C@H]3[C@@H]2CC1

{"conformer": "1", "shape": "differs in other angles", "relative_energy_ev": 0.000}
{"conformer": "2", "shape": "differs in other angles", "relative_energy_ev": 0.026}
{"conformer": "3", "shape": "differs in other angles", "relative_energy_ev": 0.044}
{"conformer": "4", "shape": "differs in other angles", "relative_energy_ev": 0.049}
{"conformer": "5", "shape": "differs in other angles", "relative_energy_ev": 0.076}

### C1CCC[C@H]2S[C@@H]3CCC[C@H]3[C@@H]2CC1

{"conformer": "1", "shape": "differs in other angles", "relative_energy_ev": 0.000}
{"conformer": "2", "shape": "differs in other angles", "relative_energy_ev": 0.099}
{"conformer": "3", "shape": "differs in other angles", "relative_energy_ev": 0.215}
{"conformer": "4", "shape": "differs in other angles", "relative_energy_ev": 0.258}